Reaction thermochemistry, calculated (isolated molecules, 298.15 K, ±0.6 kcal/mol)

| reaction | ΔH (kcal/mol) |
| --- | --- |
| CC(=O)NC1CCOO1 + methane (C) = ethane (CC) + O=CNC1CCOO1 | 9.1 |
| CC(=O)NC1CCSC1 + chlorine (ClCl) = CC(=O)NC1CCSC1Cl + hydrogen chloride (Cl) | -29.5 |